Deprotonation enthalpies of CC(=O)C=[N+](C)[O-] (computed, gas phase, 298.15 K, from a machine-learned potential, ±0.4 kcal/mol)

| ion formed | atom | deprotonation enthalpy (kcal/mol) |
| --- | --- | --- |
| [CH2-]C(=O)C=[N+](C)[O-] | C | 352.8 |